Calculated electron affinities of radicals (isolated molecules, 298.15 K, from a machine-learned potential, ±0.02 eV):

radical: anion, electron affinity (eV)
- [C]#CCCO[N+](=O)[O-]: [C-]#CCCO[N+](=O)[O-], 3.365
- [C]#CCO[N+](=O)[O-]: [C-]#CCO[N+](=O)[O-], 3.639